Conformers (calculated, isolated molecules, atoms numbered as in the SMILES, hydrogens last, from a machine-learned potential, ±0.4 kJ/mol)

**CC(=O)NCC(C)(C)S**

conformer: shape | ΔE (kJ/mol)
1: C1-C2-N4-C5 -177°; C2-N4-C5-C6 104°; N4-C5-C6-C7 180°; C5-C6-S9-H22 68° | 0.00
2: C1-C2-N4-C5 -174°; C2-N4-C5-C6 101°; N4-C5-C6-C7 -180°; C5-C6-S9-H22 68° | 0.08
3: C1-C2-N4-C5 179°; C2-N4-C5-C6 101°; N4-C5-C6-C7 175°; C5-C6-S9-H22 -77° | 1.58
4: C1-C2-N4-C5 174°; C2-N4-C5-C6 -99°; N4-C5-C6-C7 54°; C5-C6-S9-H22 165° | 4.51
5: C1-C2-N4-C5 178°; C2-N4-C5-C6 100°; N4-C5-C6-C7 -61°; C5-C6-S9-H22 65° | 5.66

**CC(=O)NCC(C)(C)S(C)(=O)=O**

1: C1-C2-N4-C5 179°; C2-N4-C5-C6 -100°; N4-C5-C6-C7 44°; C5-C6-S9-C10 173°; hydrogen bond N4-H···O12 2.25 Å | 0.00
2: C1-C2-N4-C5 176°; C2-N4-C5-C6 -106°; N4-C5-C6-C7 47°; C5-C6-S9-C10 -69°; hydrogen bond N4-H···O12 2.15 Å | 1.82
3: C1-C2-N4-C5 -173°; C2-N4-C5-C6 -101°; N4-C5-C6-C7 68°; C5-C6-S9-C10 89° | 6.90
4: C1-C2-N4-C5 -177°; C2-N4-C5-C6 -99°; N4-C5-C6-C7 -66°; C5-C6-S9-C10 -69° | 10.00

**CC(=O)NCC(C)(C)c1ccccc1**

1: C1-C2-N4-C5 178°; C2-N4-C5-C6 -105°; N4-C5-C6-C7 -176°; C5-C6-C9-C10 -62° | 0.00
2: C1-C2-N4-C5 176°; C2-N4-C5-C6 -103°; N4-C5-C6-C7 66°; C5-C6-C9-C10 -59° | 0.05
3: C1-C2-N4-C5 -178°; C2-N4-C5-C6 -102°; N4-C5-C6-C7 -61°; C5-C6-C9-C10 -63° | 5.29
4: C1-C2-N4-C5 179°; C2-N4-C5-C6 104°; N4-C5-C6-C7 -60°; C5-C6-C9-C10 -177° | 10.73

**CC(=O)OC(C)(C)CC#N**

1: C1-C2-O4-C5 177°; C2-O4-C5-C6 -175°; O4-C5-C8-C9 -49° | 0.00
2: C1-C2-O4-C5 -177°; C2-O4-C5-C6 61°; O4-C5-C8-C9 -172° | 1.44
3: C1-C2-O4-C5 -180°; C2-O4-C5-C6 -63°; O4-C5-C8-C9 -180° | 3.00
4: C1-C2-O4-C5 178°; C2-O4-C5-C6 65°; O4-C5-C8-C9 63° | 3.64

**CC(=O)OC(C)(C)CC(C)C**

1: C1-C2-O4-C5 179°; C2-O4-C5-C6 62°; O4-C5-C8-C9 -66°; C5-C8-C9-C10 63° | 0.00
2: C1-C2-O4-C5 179°; C2-O4-C5-C6 -59°; O4-C5-C8-C9 73°; C5-C8-C9-C10 174° | 2.00
3: C1-C2-O4-C5 -178°; C2-O4-C5-C6 -59°; O4-C5-C8-C9 74°; C5-C8-C9-C10 175° | 2.17
4: C1-C2-O4-C5 -180°; C2-O4-C5-C6 -179°; O4-C5-C8-C9 32°; C5-C8-C9-C10 59° | 4.08
5: C1-C2-O4-C5 180°; C2-O4-C5-C6 63°; O4-C5-C8-C9 63°; C5-C8-C9-C10 96° | 4.24

**CC(=O)OC(C)(C)CC=O**

1: C1-C2-O4-C5 178°; C2-O4-C5-C6 -179°; O4-C5-C8-C9 175°; C5-C8-C9-O10 2° | 0.00
2: C1-C2-O4-C5 178°; C2-O4-C5-C6 -65°; O4-C5-C8-C9 44°; C5-C8-C9-O10 102° | 1.22
3: C1-C2-O4-C5 180°; C2-O4-C5-C6 -61°; O4-C5-C8-C9 63°; C5-C8-C9-O10 121° | 2.66
4: C1-C2-O4-C5 -180°; C2-O4-C5-C6 -62°; O4-C5-C8-C9 -180°; C5-C8-C9-O10 0° | 3.52
5: C1-C2-O4-C5 179°; C2-O4-C5-C6 -60°; O4-C5-C8-C9 177°; C5-C8-C9-O10 -110° | 4.20